A relaxed molecule: calculated positions (bohr); atoms in no particular order

24
C10H11BrO2
C 3.351 -0.239 -0.895
H 8.055 -0.752 -2.240
H -0.578 2.406 -3.071
H 1.310 -2.464 3.106
C -3.575 1.461 -0.574
C -7.574 -0.892 4.464
H -4.979 2.558 -1.572
C 7.069 0.437 -3.595
C 4.361 0.731 -2.999
C -1.105 1.358 -1.398
C -2.546 -1.274 2.923
H -7.312 -2.929 4.285
C 0.714 -0.066 -0.093
H -6.550 -0.211 6.118
H 9.132 -0.447 -6.446
H -3.061 -2.304 4.606
O 7.358 -0.347 -6.067
H -9.569 -0.473 4.671
Br 8.801 3.780 -3.130
C -4.315 0.146 1.596
C -0.059 -1.358 2.064
H 4.587 -1.275 0.376
H 3.266 1.773 -4.377
O -6.782 0.382 2.250

Bonds of each atom but hydrogen, with their lengths:
C1: C9 2.527, C13 2.762, H22 2.053
C5: H7 2.042, C10 2.606, C20 2.643
C6: H12 2.062, H14 2.061, H18 2.049, O24 2.674
C8: H2 2.055, C9 2.788, O17 2.609, Br19 3.794
C9: C1 2.527, C8 2.788, H23 2.045
C10: H3 2.043, C5 2.606, C13 2.653
C11: H16 2.039, C20 2.628, C21 2.633
C13: C1 2.762, C10 2.653, C21 2.630
O17: C8 2.609, H15 1.817
Br19: C8 3.794
C20: C5 2.643, C11 2.628, O24 2.563
C21: H4 2.045, C11 2.633, C13 2.630
O24: C6 2.674, C20 2.563

Double bond: C1=C9
Aromatic bonds: C5:C10, C5:C20, C10:C13, C11:C20, C11:C21, C13:C21

C8 [C@@H]: H2, O17, Br19 clockwise seen from C9
C1=C9 E: C13 and C8 on opposite sides

SMILES: COc1ccc(/C=C/[C@@H](O)Br)cc1

Atoms in the order of the SMILES: C6, O24, C20, C5, C10, C13, C1, C9, C8, O17, Br19, C21, C11